Enthalpies of homolysis (computed, isolated molecules, 298.15 K, some bonds left out, from a machine-learned potential, ±2 kJ/mol)

CC(=O)Nc1cccc(NCC(N)=O)c1:

bond	radicals formed	enthalpy of homolysis (kJ/mol)
C-N	CC(=O)Nc1cccc([NH])c1 + [CH2]C(N)=O	303.2
C-C	[CH2]Nc1cccc(NC(C)=O)c1 + N[C]=O	335.8
C-N	acetyl radical (C[C]=O) + [NH]c1cccc(NCC(N)=O)c1	350.5
C-C	methyl radical ([CH3]) + NC(=O)CNc1cccc(N[C]=O)c1	368.3
N-H	CC(=O)Nc1cccc([N]CC(N)=O)c1 + hydrogen atom ([H])	370.2
N-H	CC(=O)[N]c1cccc(NCC(N)=O)c1 + hydrogen atom ([H])	405.1
C-H	[CH2]C(=O)Nc1cccc(NCC(N)=O)c1 + hydrogen atom ([H])	409.5
C-N	CC(=O)Nc1c[c]ccc1 + [NH]CC(N)=O	423.1
C-N	CC(=O)Nc1cccc(NC[C]=O)c1 + amino radical ([NH2])	425.3
C-H	CC(=O)Nc1[c]c(NCC(N)=O)ccc1 + hydrogen atom ([H])	462.6
C-N	CC([NH])=O + NC(=O)CNc1c[c]ccc1	462.7
N-H	CC(=O)Nc1cccc(NCC([NH])=O)c1 + hydrogen atom ([H])	471.1
C-H	CC(=O)Nc1c[c]cc(NCC(N)=O)c1 + hydrogen atom ([H])	472.2
C-H	CC(=O)Nc1[c]ccc(NCC(N)=O)c1 + hydrogen atom ([H])	477.3
C-H	CC(=O)Nc1cc[c]c(NCC(N)=O)c1 + hydrogen atom ([H])	477.5

CC(=O)Nc1cccc(NCC2CC2)c1:

bond	radicals formed	enthalpy of homolysis (kJ/mol)
C-N	CC(=O)Nc1cccc([NH])c1 + [CH2]C1CC1	299.6
C-N	acetyl radical (C[C]=O) + [NH]c1cccc(NCC2CC2)c1	346.9
C-C	methyl radical ([CH3]) + O=[C]Nc1cccc(NCC2CC2)c1	366.2
N-H	CC(=O)Nc1cccc([N]CC2CC2)c1 + hydrogen atom ([H])	373.9
C-H	CC(=O)Nc1cccc(N[CH]C2CC2)c1 + hydrogen atom ([H])	377.1
C-C	[CH2]Nc1cccc(NC(C)=O)c1 + [CH]1CC1	377.7
N-H	CC(=O)[N]c1cccc(NCC2CC2)c1 + hydrogen atom ([H])	398.9
C-H	[CH2]C(=O)Nc1cccc(NCC2CC2)c1 + hydrogen atom ([H])	408.6
C-N	CC(=O)Nc1c[c]ccc1 + [NH]CC1CC1	424.8
C-H	CC(=O)Nc1cccc(NC[C]2CC2)c1 + hydrogen atom ([H])	448.0
C-H	CC(=O)Nc1cccc(NCC2[CH]C2)c1 + hydrogen atom ([H])	455.7
C-N	CC([NH])=O + [c]1cccc(NCC2CC2)c1	460.3
C-H	CC(=O)Nc1c[c]cc(NCC2CC2)c1 + hydrogen atom ([H])	470.5
C-H	CC(=O)Nc1[c]c(NCC2CC2)ccc1 + hydrogen atom ([H])	471.3
C-H	CC(=O)Nc1cc[c]c(NCC2CC2)c1 + hydrogen atom ([H])	473.9
C-H	CC(=O)Nc1[c]ccc(NCC2CC2)c1 + hydrogen atom ([H])	477.1

CC(=O)Nc1cccc(NCC=O)c1:

bond	radicals formed	enthalpy of homolysis (kJ/mol)
C-N	CC(=O)Nc1cccc([NH])c1 + [CH2]C=O	284.1
C-H	CC(=O)Nc1cccc(N[CH]C=O)c1 + hydrogen atom ([H])	311.1
C-C	[CH2]Nc1cccc(NC(C)=O)c1 + formyl radical ([CH]=O)	316.5
C-N	acetyl radical (C[C]=O) + [NH]c1cccc(NCC=O)c1	349.3
C-C	methyl radical ([CH3]) + O=[C]Nc1cccc(NCC=O)c1	367.3
N-H	CC(=O)Nc1cccc([N]CC=O)c1 + hydrogen atom ([H])	378.8
C-H	CC(=O)Nc1cccc(NC[C]=O)c1 + hydrogen atom ([H])	382.6
N-H	CC(=O)[N]c1cccc(NCC=O)c1 + hydrogen atom ([H])	401.6
C-H	[CH2]C(=O)Nc1cccc(NCC=O)c1 + hydrogen atom ([H])	409.3
C-N	CC(=O)Nc1c[c]ccc1 + [NH]CC=O	429.2
C-N	CC([NH])=O + O=CCNc1c[c]ccc1	463.3
C-H	CC(=O)Nc1c[c]cc(NCC=O)c1 + hydrogen atom ([H])	471.4
C-H	CC(=O)Nc1[c]c(NCC=O)ccc1 + hydrogen atom ([H])	471.5
C-H	CC(=O)Nc1[c]ccc(NCC=O)c1 + hydrogen atom ([H])	477.9
C-H	CC(=O)Nc1cc[c]c(NCC=O)c1 + hydrogen atom ([H])	478.0

CC(=O)Nc1cccc(NCCN)c1:

bond	radicals formed	enthalpy of homolysis (kJ/mol)
C-C	[CH2]Nc1cccc(NC(C)=O)c1 + [CH2]N	314.4
C-N	CC(=O)Nc1cccc([NH])c1 + [CH2]CN	317.0
C-N	acetyl radical (C[C]=O) + [NH]c1cccc(NCCN)c1	345.7
C-C	methyl radical ([CH3]) + NCCNc1cccc(N[C]=O)c1	365.6
C-N	[CH2]CNc1cccc(NC(C)=O)c1 + amino radical ([NH2])	365.9
N-H	CC(=O)Nc1cccc([N]CCN)c1 + hydrogen atom ([H])	378.8
C-H	CC(=O)Nc1cccc(N[CH]CN)c1 + hydrogen atom ([H])	379.0
C-H	CC(=O)Nc1cccc(NC[CH]N)c1 + hydrogen atom ([H])	387.1
N-H	CC(=O)[N]c1cccc(NCCN)c1 + hydrogen atom ([H])	396.9
C-H	[CH2]C(=O)Nc1cccc(NCCN)c1 + hydrogen atom ([H])	409.3
N-H	CC(=O)Nc1cccc(NCC[NH])c1 + hydrogen atom ([H])	420.0
C-N	CC(=O)Nc1c[c]ccc1 + [NH]CCN	425.5
C-N	CC([NH])=O + NCCNc1c[c]ccc1	459.2
C-H	CC(=O)Nc1c[c]cc(NCCN)c1 + hydrogen atom ([H])	470.2
C-H	CC(=O)Nc1[c]c(NCCN)ccc1 + hydrogen atom ([H])	470.3
C-H	CC(=O)Nc1cc[c]c(NCCN)c1 + hydrogen atom ([H])	474.0
C-H	CC(=O)Nc1[c]ccc(NCCN)c1 + hydrogen atom ([H])	477.0